**Electron affinities of radicals, calculated (isolated molecules, 298.15 K, ±0.5 kcal/mol)**

radical,anion,electron affinity (kcal/mol)
CN(C)[CH]S(=O)(=O)O,CN(C)[CH-]S(=O)(=O)O,39.3
CC[CH]S(=O)(=O)O,CC[CH-]S(=O)(=O)O,49.6
CC(C)[CH]S(=O)(=O)O,CC(C)[CH-]S(=O)(=O)O,50.0
CC(C)(C)[CH]S(=O)(=O)O,CC(C)(C)[CH-]S(=O)(=O)O,50.5
CC(=O)O[CH]S(=O)(=O)O,CC(=O)O[CH-]S(=O)(=O)O,54.2
COC(=O)[CH]S(=O)(=O)O,COC(=O)[CH-]S(=O)(=O)O,78.8
CN(C)CS([O])(=O)=O,CN(C)CS(=O)(=O)[O-],83.1
CCCS([O])(=O)=O,CCCS(=O)(=O)[O-],103.4
CC(C)CS([O])(=O)=O,CC(C)CS(=O)(=O)[O-],104.0
CC(C)(C)CS([O])(=O)=O,CC(C)(C)CS(=O)(=O)[O-],104.4
COC(=O)CS([O])(=O)=O,COC(=O)CS(=O)(=O)[O-],110.5
CC(=O)OCS([O])(=O)=O,CC(=O)OCS(=O)(=O)[O-],110.7